## Bond dissociation enthalpy by substituent, calculated (gas phase, 298.15 K, ±0.6 kcal/mol)

substituent	molecule	product	bond dissociation enthalpy (kcal/mol)
methylthio	COP(=O)(OC)OCC(=O)OCSC	COP(=O)(OC)O[CH]C(=O)OCSC + [H]	93.1
chloro	COP(=O)(OC)OCC(=O)OCCl	COP(=O)(OC)O[CH]C(=O)OCCl + [H]	93.1
vinyl	C=CCOC(=O)COP(=O)(OC)OC	C=CCOC(=O)[CH]OP(=O)(OC)OC + [H]	93.3
tert-butyl	COP(=O)(OC)OCC(=O)OCC(C)(C)C	COP(=O)(OC)O[CH]C(=O)OCC(C)(C)C + [H]	93.4
acetyl	COP(=O)(OC)OCC(=O)OCC(C)=O	COP(=O)(OC)O[CH]C(=O)OCC(C)=O + [H]	93.6
H	COC(=O)COP(=O)(OC)OC	COC(=O)[CH]OP(=O)(OC)OC + [H]	93.7
carbamoyl	COP(=O)(OC)OCC(=O)OCC(N)=O	COP(=O)(OC)O[CH]C(=O)OCC(N)=O + [H]	94.6
methylsulfonyl	COP(=O)(OC)OCC(=O)OCS(C)(=O)=O	COP(=O)(OC)O[CH]C(=O)OCS(C)(=O)=O + [H]	95.1

substituent	molecule	product	bond dissociation enthalpy (kcal/mol)
dimethylamino	CC(=O)c1c[nH]c2cc(N(C)C)ccc12	CC(=O)C1=C[N]c2cc(N(C)C)ccc21 + [H]	86.6
amino	CC(=O)c1c[nH]c2cc(N)ccc12	CC(=O)C1=C[N]c2cc(N)ccc21 + [H]	88.2
methoxy	COc1ccc2c(C(C)=O)c[nH]c2c1	COc1ccc2c(c1)[N]C=C2C(C)=O + [H]	90.6
methylthio	CSc1ccc2c(C(C)=O)c[nH]c2c1	CSc1ccc2c(c1)[N]C=C2C(C)=O + [H]	90.7
hydroxy	CC(=O)c1c[nH]c2cc(O)ccc12	CC(=O)C1=C[N]c2cc(O)ccc21 + [H]	91.1
mercapto	CC(=O)c1c[nH]c2cc(S)ccc12	CC(=O)C1=C[N]c2cc(S)ccc21 + [H]	91.7
vinyl	C=Cc1ccc2c(C(C)=O)c[nH]c2c1	C=Cc1ccc2c(c1)[N]C=C2C(C)=O + [H]	91.7
cyclopropyl	CC(=O)c1c[nH]c2cc(C3CC3)ccc12	CC(=O)C1=C[N]c2cc(C3CC3)ccc21 + [H]	91.9
isopropyl	CC(=O)c1c[nH]c2cc(C(C)C)ccc12	CC(=O)C1=C[N]c2cc(C(C)C)ccc21 + [H]	92.6
phenyl	CC(=O)c1c[nH]c2cc(-c3ccccc3)ccc12	CC(=O)C1=C[N]c2cc(-c3ccccc3)ccc21 + [H]	92.6
ethyl	CCc1ccc2c(C(C)=O)c[nH]c2c1	CCc1ccc2c(c1)[N]C=C2C(C)=O + [H]	92.7
tert-butyl	CC(=O)c1c[nH]c2cc(C(C)(C)C)ccc12	CC(=O)C1=C[N]c2cc(C(C)(C)C)ccc21 + [H]	92.7
methyl	CC(=O)c1c[nH]c2cc(C)ccc12	CC(=O)C1=C[N]c2cc(C)ccc21 + [H]	92.7
acetamido	CC(=O)Nc1ccc2c(C(C)=O)c[nH]c2c1	CC(=O)Nc1ccc2c(c1)[N]C=C2C(C)=O + [H]	92.7
fluoro	CC(=O)c1c[nH]c2cc(F)ccc12	CC(=O)C1=C[N]c2cc(F)ccc21 + [H]	93.1
aminomethyl	CC(=O)c1c[nH]c2cc(CN)ccc12	CC(=O)C1=C[N]c2cc(CN)ccc21 + [H]	93.2
acetoxy	CC(=O)Oc1ccc2c(C(C)=O)c[nH]c2c1	CC(=O)Oc1ccc2c(c1)[N]C=C2C(C)=O + [H]	93.2
hydroxymethyl	CC(=O)c1c[nH]c2cc(CO)ccc12	CC(=O)C1=C[N]c2cc(CO)ccc21 + [H]	93.3
ethynyl	C#Cc1ccc2c(C(C)=O)c[nH]c2c1	C#Cc1ccc2c(c1)[N]C=C2C(C)=O + [H]	93.4
chloro	CC(=O)c1c[nH]c2cc(Cl)ccc12	CC(=O)C1=C[N]c2cc(Cl)ccc21 + [H]	93.5
H	CC(=O)c1c[nH]c2ccccc12	CC(=O)C1=C[N]c2ccccc21 + [H]	93.6
bromo	CC(=O)c1c[nH]c2cc(Br)ccc12	CC(=O)C1=C[N]c2cc(Br)ccc21 + [H]	93.7
methoxycarbonyl	COC(=O)c1ccc2c(C(C)=O)c[nH]c2c1	COC(=O)c1ccc2c(c1)[N]C=C2C(C)=O + [H]	95.0
acetyl	CC(=O)c1ccc2c(C(C)=O)c[nH]c2c1	CC(=O)C1=C[N]c2cc(C(C)=O)ccc21 + [H]	95.0
formyl	CC(=O)c1c[nH]c2cc(C=O)ccc12	CC(=O)C1=C[N]c2cc(C=O)ccc21 + [H]	95.2
carbamoyl	CC(=O)c1c[nH]c2cc(C(N)=O)ccc12	CC(=O)C1=C[N]c2cc(C(N)=O)ccc21 + [H]	95.3
carboxy	CC(=O)c1c[nH]c2cc(C(=O)O)ccc12	CC(=O)C1=C[N]c2cc(C(=O)O)ccc21 + [H]	95.3
cyano	CC(=O)c1c[nH]c2cc(C#N)ccc12	CC(=O)C1=C[N]c2cc(C#N)ccc21 + [H]	95.4
trifluoromethyl	CC(=O)c1c[nH]c2cc(C(F)(F)F)ccc12	CC(=O)C1=C[N]c2cc(C(F)(F)F)ccc21 + [H]	95.5
methylsulfonyl	CC(=O)c1c[nH]c2cc(S(C)(=O)=O)ccc12	CC(=O)C1=C[N]c2cc(S(C)(=O)=O)ccc21 + [H]	96.1
nitro	CC(=O)c1c[nH]c2cc([N+](=O)[O-])ccc12	CC(=O)C1=C[N]c2cc([N+](=O)[O-])ccc21 + [H]	96.1

substituent	molecule	product	bond dissociation enthalpy (kcal/mol)
vinyl	C=CCOC(=O)COP(=O)(OC)OC	C=C[CH]OC(=O)COP(=O)(OC)OC + [H]	84.5
acetyl	COP(=O)(OC)OCC(=O)OCC(C)=O	COP(=O)(OC)OCC(=O)O[CH]C(C)=O + [H]	91.9
methylthio	COP(=O)(OC)OCC(=O)OCSC	COP(=O)(OC)OCC(=O)O[CH]SC + [H]	94.9
carbamoyl	COP(=O)(OC)OCC(=O)OCC(N)=O	COP(=O)(OC)OCC(=O)O[CH]C(N)=O + [H]	95.9
tert-butyl	COP(=O)(OC)OCC(=O)OCC(C)(C)C	COP(=O)(OC)OCC(=O)O[CH]C(C)(C)C + [H]	99.0
chloro	COP(=O)(OC)OCC(=O)OCCl	COP(=O)(OC)OCC(=O)O[CH]Cl + [H]	99.1
H	COC(=O)COP(=O)(OC)OC	[CH2]OC(=O)COP(=O)(OC)OC + [H]	100.0
methylsulfonyl	COP(=O)(OC)OCC(=O)OCS(C)(=O)=O	COP(=O)(OC)OCC(=O)O[CH]S(C)(=O)=O + [H]	102.0